**Bonds broken and formed (computed, gas phase, 298.15 K, bond dissociation enthalpies in kcal/mol, from a machine-learned potential, ±0.5 kcal/mol)**

CN(C)c1cccc(Cl)n1 + BrBr (bromine) → Br (hydrogen bromide) + CN(C)c1cc(Br)cc(Cl)n1; broken H-C in CN(C)c1cccc(Cl)n1 112.2, Br-Br in BrBr (bromine) 46.0; formed H-Br in Br (hydrogen bromide) 87.2, C-Br in CN(C)c1cc(Br)cc(Cl)n1 81.4; ΔH 158.2 - 168.6 = -10.4 kcal/mol